Relaxed molecules: calculated positions (Å); atoms in the order of the SMILES, hydrogens last

## Cc1ccc([C@@H](O)CS)cc1

atom x y z
C1 -1.790 -2.262 -2.239
C2 -1.156 -1.249 -1.328
C3 -1.381 -1.281 0.045
C4 -0.833 -0.319 0.889
C5 -0.038 0.700 0.377
C6 0.587 1.752 1.271
O7 0.102 1.714 2.593
C8 2.114 1.663 1.256
S9 2.734 0.169 2.079
C10 0.194 0.734 -0.999
C11 -0.356 -0.226 -1.838
H12 -2.767 -1.917 -2.577
H13 -1.177 -2.437 -3.122
H14 -1.935 -3.213 -1.727
H15 -1.996 -2.067 0.464
H16 -1.038 -0.349 1.950
H17 0.314 2.737 0.884
H18 0.585 1.009 3.044
H19 2.529 2.492 1.828
H20 2.502 1.711 0.242
H21 2.171 -0.706 1.236
H22 0.803 1.522 -1.425
H23 -0.166 -0.178 -2.902

Angles: C1–C2–C3 121°, C1–C2–C11 121°, C3–C2–C11 118°, C2–C3–C4 121°, C3–C4–C5 121°, C4–C5–C6 122°, C4–C5–C10 118°, C6–C5–C10 120°, C5–C6–O7 113°, C5–C6–C8 111°, O7–C6–C8 111°, C6–C8–S9 113°, C5–C10–C11 121°, C2–C11–C10 121°

C6 [C@@H]: H17, O7, C8 clockwise seen from C5

## C#C[C@@H](c1ccccc1)C(C)(C)C

atom x y z
C1 -2.246 1.668 1.769
C2 -1.672 0.849 1.095
C3 -0.956 -0.136 0.279
C4 -0.303 0.526 -0.921
C5 -0.331 -0.109 -2.161
C6 0.289 0.458 -3.269
C7 0.949 1.675 -3.147
C8 0.972 2.324 -1.917
C9 0.346 1.756 -0.814
C10 0.025 -0.989 1.146
C11 -0.790 -1.711 2.218
C12 0.711 -2.027 0.263
C13 1.082 -0.114 1.815
H14 -2.762 2.388 2.355
H15 -1.702 -0.838 -0.108
H16 -0.847 -1.055 -2.261
H17 0.252 -0.048 -4.223
H18 1.431 2.120 -4.006
H19 1.472 3.278 -1.818
H20 0.345 2.277 0.134
H21 -1.286 -1.004 2.881
H22 -1.553 -2.346 1.764
H23 -0.136 -2.345 2.818
H24 1.345 -1.560 -0.489
H25 1.335 -2.675 0.879
H26 -0.021 -2.655 -0.250
H27 0.620 0.646 2.446
H28 1.711 0.381 1.076
H29 1.724 -0.732 2.442

Angles: C1–C2–C3 179°, C2–C3–C4 111°, C2–C3–C10 111°, C4–C3–C10 114°, C3–C4–C5 120°, C3–C4–C9 122°, C5–C4–C9 119°, C4–C5–C6 121°, C5–C6–C7 120°, C6–C7–C8 120°, C7–C8–C9 120°, C4–C9–C8 121°, C3–C10–C11 108°, C3–C10–C12 109°, C3–C10–C13 111°, C11–C10–C12 109°, C11–C10–C13 109°, C12–C10–C13 109°

C3 [C@@H]: H15, C4, C10 clockwise seen from C2

## O=Cc1cccc(/C=C\Cc2ccccc2)c1

atom x y z
O1 -2.226 -2.458 -0.560
C2 -2.582 -2.367 0.594
C3 -2.105 -1.332 1.533
C4 -2.507 -1.373 2.865
C5 -2.050 -0.402 3.749
C6 -1.188 0.590 3.301
C7 -0.759 0.632 1.966
C8 0.166 1.693 1.532
C9 1.223 1.553 0.722
C10 1.749 0.285 0.109
C11 1.625 0.282 -1.398
C12 2.363 1.188 -2.163
C13 2.245 1.213 -3.546
C14 1.383 0.331 -4.189
C15 0.649 -0.580 -3.439
C16 0.771 -0.604 -2.051
C17 -1.248 -0.327 1.084
H18 -3.301 -3.089 1.019
H19 -3.174 -2.157 3.201
H20 -2.360 -0.418 4.784
H21 -0.831 1.342 3.991
H22 -0.028 2.678 1.941
H23 1.792 2.448 0.497
H24 2.807 0.202 0.371
H25 1.246 -0.585 0.525
H26 3.041 1.874 -1.670
H27 2.827 1.920 -4.122
H28 1.290 0.349 -5.266
H29 -0.020 -1.273 -3.927
H30 0.195 -1.324 -1.483
H31 -0.992 -0.293 0.035

Angles: O1–C2–C3 124°, C2–C3–C4 120°, C2–C3–C17 120°, C4–C3–C17 120°, C3–C4–C5 120°, C4–C5–C6 120°, C5–C6–C7 121°, C6–C7–C8 120°, C6–C7–C17 118°, C8–C7–C17 122°, C7–C8–C9 127°, C8–C9–C10 128°, C9–C10–C11 112°, C10–C11–C12 120°, C10–C11–C16 121°, C12–C11–C16 119°, C11–C12–C13 121°, C12–C13–C14 120°, C13–C14–C15 120°, C14–C15–C16 120°, C11–C16–C15 121°, C3–C17–C7 121°

C8=C9 Z: C7 and C10 on the same side